Reaction energies, computed (gas phase, 298.15 K, ±0.5 to 1.1 kcal/mol)

reaction: type | reaction enthalpy (kcal/mol) | Gibbs energy of reaction (kcal/mol) | log10 K
- CN(Cc1ccccc1)C(=O)CS + O -> CNCc1ccccc1 + O=C(O)CS: hydrolysis of the C(=O)-N bond | 7.9 | 5.6 | -4.1
- CN(Cc1ccccc1)C(=O)CS + ClCl -> CN(Cc1ccc(Cl)cc1)C(=O)CS + Cl: chlorination of the aromatic ring | -29.4 | -28.8 | 21.1
- CC(=O)c1cc(O)ccn1 + NO -> CC(=NO)c1cc(O)ccn1 + O: oxime formation | -10.8 | -9.2 | 6.8
- CC(=O)c1cc(O)ccn1 + O -> CC(O)(O)c1cc(O)ccn1: hydration of the carbonyl group | -4.7 | 7.3 | -5.4
- CN(C)c1ccc(N=Cc2cccnc2)cc1S(C)(=O)=O + ClCl -> CN(C)c1ccc(N=Cc2cccnc2Cl)cc1S(C)(=O)=O + Cl: chlorination of the aromatic ring | -29.6 | -28.7 | 21.1
- CN(C)c1ccc(N=Cc2cccnc2)cc1S(C)(=O)=O + ClCl -> CN(C)c1ccc(N=Cc2cccnc2)cc1S(=O)(=O)CCl + Cl: chlorination of a saturated carbon | -23.7 | -22.9 | 16.8
- CCCC=CCCO + C=CC=C -> CCCC1CC=CCC1CCO: Diels-Alder reaction with 1,3-butadiene | -35.8 | -20.6 | 15.1
- CCCC=CCCO + [H][H] -> CCCCCCCO: hydrogenation of the C=C bond | -26.4 | -18.0 | 13.2
- CC(=O)OC1CN(C2CC2)CCO1 + ClCl -> CC(=O)OC1(Cl)CN(C2CC2)CCO1 + Cl: chlorination of a saturated carbon | -28.8 | -27.9 | 20.4
- CC(=O)OC1CN(C2CC2)CCO1 + C -> CC + O=COC1CN(C2CC2)CCO1: exchange of groups with methane | 10.7 | 10.2 | -7.5
- CSc1coc(N)n1 + O[N+](=O)[O-] -> CSc1nc(N)oc1[N+](=O)[O-] + O: nitration of the aromatic ring with nitric acid | -26.9 | -25.2 | 18.5
- CSc1coc(N)n1 + ClCl -> CSc1nc(N)oc1Cl + Cl: chlorination of the aromatic ring | -25.0 | -24.5 | 18.0
- COCC(C#N)CC(C)(C)C + ClCl -> COC(Cl)C(C#N)CC(C)(C)C + Cl: chlorination of a saturated carbon | -33.0 | -32.0 | 23.5
- COCC(C#N)CC(C)(C)C + C -> CC(C)(C)CCC#N + CCOC: exchange of groups with methane | 2.5 | -0.1 | 0.1